Calculated conformers of ON[C@@H]1[C@H](O)[C@@H]2CNCC[C@@H]21 (gas phase, atoms numbered as in the SMILES, hydrogens last, ±0.4 kJ/mol)

conformer: shape, energy above the lowest (kJ/mol)
1: H12-O1-N2-C3 -121°; O1-N2-C3-C4 -65°; C3-C4-O5-H16 32°; hydrogen bond N2-H···N8 2.09 Å; hydrogen bond O5-H···O1 1.99 Å, 0.00
2: H12-O1-N2-C3 49°; O1-N2-C3-C4 43°; C3-C4-O5-H16 -31°; hydrogen bond O1-H···N8 1.76 Å; hydrogen bond O5-H···O1 1.88 Å, 5.65
3: H12-O1-N2-C3 113°; O1-N2-C3-C4 -82°; C3-C4-O5-H16 81°, 10.62
4: H12-O1-N2-C3 125°; O1-N2-C3-C4 40°; C3-C4-O5-H16 -47°; hydrogen bond O5-H···O1 2.01 Å, 15.22
5: H12-O1-N2-C3 121°; O1-N2-C3-C4 -94°; C3-C4-O5-H16 8°, 15.89